## Geometry, computed (isolated molecules, Å, at the energy minimum)

### NC[C@@H]1CC[C@H](C=O)[C@@H](CO)C1, C9H17NO2

Rotational constants (GHz): 1.651, 0.572, 0.487

29
C9H17NO2
N -2.31 -0.19 -2.67
C -1.99 -0.11 -1.25
C -0.87 0.90 -1.01
C 0.43 0.51 -1.73
C 1.12 -0.67 -1.06
C 1.38 -0.39 0.42
C 2.09 -1.53 1.09
O 2.85 -1.38 2.03
C 0.06 -0.09 1.16
C 0.29 0.16 2.65
O 1.33 1.08 2.91
C -0.61 1.11 0.48
H -3.01 -0.90 -2.84
H -2.71 0.68 -2.99
H -2.85 0.18 -0.63
H -1.68 -1.10 -0.93
H -1.21 1.85 -1.43
H 1.11 1.37 -1.71
H 0.21 0.28 -2.77
H 2.07 -0.88 -1.57
H 0.51 -1.58 -1.16
H 2.01 0.49 0.52
H 1.89 -2.54 0.70
H -0.60 -0.96 1.08
H 0.48 -0.78 3.16
H -0.62 0.59 3.08
H 2.15 0.59 2.83
H 0.03 1.98 0.63
H -1.56 1.32 0.99

### NC[C@@H]1CC[C@H](C=O)[C@H](CO)C1, C9H17NO2

Rotational constants (GHz): 1.497, 0.577, 0.484

29
C9H17NO2
N 3.32 0.88 0.92
C 2.23 1.59 0.26
C 1.25 0.62 -0.38
C 0.18 1.37 -1.17
C -0.82 0.42 -1.82
C -1.49 -0.50 -0.80
C -2.49 0.24 0.05
O -3.35 -0.32 0.70
C -0.43 -1.24 0.04
C -1.04 -2.13 1.13
O -2.09 -2.95 0.66
C 0.58 -0.27 0.66
H 3.01 0.48 1.80
H 4.07 1.52 1.16
H 1.68 2.26 0.93
H 2.67 2.21 -0.53
H 1.81 -0.02 -1.06
H 0.66 1.99 -1.94
H -0.33 2.06 -0.49
H -0.30 -0.19 -2.56
H -1.58 0.99 -2.36
H -2.07 -1.27 -1.32
H -2.43 1.34 0.06
H 0.10 -1.89 -0.66
H -0.26 -2.79 1.52
H -1.38 -1.50 1.96
H -2.87 -2.39 0.63
H 1.33 -0.85 1.21
H 0.07 0.36 1.40

### NC[C@@H]1CC[C@@H](CO)C[C@H]1Br, C8H16BrNO

Rotational constants (GHz): 1.007, 0.512, 0.368

27
C8H16BrNO
N -1.11 -1.31 2.81
C -0.50 0.02 2.78
C -0.05 0.39 1.37
C -1.25 0.66 0.46
C -0.84 1.04 -0.96
C 0.05 -0.03 -1.57
C 0.49 0.37 -2.97
O 1.23 -0.70 -3.54
C 1.26 -0.29 -0.68
C 0.81 -0.68 0.71
Br 2.39 -1.08 1.82
H -1.69 -1.40 3.64
H -0.39 -2.01 2.89
H -1.25 0.75 3.10
H 0.35 0.11 3.46
H 0.55 1.31 1.44
H -1.85 1.46 0.90
H -1.88 -0.23 0.44
H -0.29 1.99 -0.93
H -1.72 1.20 -1.58
H -0.52 -0.96 -1.66
H 1.10 1.28 -2.91
H -0.40 0.60 -3.57
H 1.52 -0.44 -4.41
H 1.87 0.62 -0.61
H 1.89 -1.07 -1.10
H 0.26 -1.62 0.69